Bond dissociation enthalpies of O=C(OC[N+](=O)[O-])c1cccc(CO)c1, computed (isolated molecules, 298.15 K, ±3 kJ/mol):

bond	radicals formed	bond dissociation enthalpy (kJ/mol)
C-N	[CH2]OC(=O)c1cccc(CO)c1 + O=[N+][O-]	245
C-O	[CH2]c1cccc(C(=O)OC[N+](=O)[O-])c1 + [OH] (hydroxyl radical)	342
C-O	[O]C(=O)c1cccc(CO)c1 + [CH2][N+](=O)[O-]	366
C-H	O=C(OC[N+](=O)[O-])c1cccc([CH]O)c1 + [H] (hydrogen atom)	366
C-H	O=C(O[CH][N+](=O)[O-])c1cccc(CO)c1 + [H] (hydrogen atom)	407
C-O	O=[C]c1cccc(CO)c1 + [O]C[N+](=O)[O-]	415
C-C	O=C(OC[N+](=O)[O-])c1c[c]ccc1 + [CH2]O	417
O-H	[O]Cc1cccc(C(=O)OC[N+](=O)[O-])c1 + [H] (hydrogen atom)	440
C-C	O=[C]OC[N+](=O)[O-] + OCc1c[c]ccc1	465
C-H	O=C(OC[N+](=O)[O-])c1c[c]cc(CO)c1 + [H] (hydrogen atom)	473
C-H	O=C(OC[N+](=O)[O-])c1cc[c]c(CO)c1 + [H] (hydrogen atom)	476
C-H	O=C(OC[N+](=O)[O-])c1[c]ccc(CO)c1 + [H] (hydrogen atom)	477
C-H	O=C(OC[N+](=O)[O-])c1[c]c(CO)ccc1 + [H] (hydrogen atom)	480